**Reaction enthalpies from bond strengths, calculated (gas phase, 298.15 K, bond dissociation enthalpies in kJ/mol, ±2 kJ/mol)**

C#Cc1ccc(CC)cc1 + F (hydrogen fluoride) -> CCF + C#Cc1ccccc1 (ethynylbenzene)
Broken: C-C in C#Cc1ccc(CC)cc1 429.5, F-H in F (hydrogen fluoride) 570.3
Formed: C-F in CCF 473.2, C-H in C#Cc1ccccc1 (ethynylbenzene) 472.6
ΔH = 999.8 - 945.8 = 54.0 kJ/mol

N#CCc1cccc(CC(N)(c2ccccc2)N(O)CCO)c1 + [H][H] (hydrogen) -> CN(O)C(N)(Cc1cccc(CC#N)c1)c1ccccc1 + CO (methanol)
Broken: C-C in N#CCc1cccc(CC(N)(c2ccccc2)N(O)CCO)c1 345.5, H-H in [H][H] (hydrogen) 435.4
Formed: C-H in CN(O)C(N)(Cc1cccc(CC#N)c1)c1ccccc1 400.0, C-H in CO (methanol) 401.6
ΔH = 780.9 - 801.6 = -20.7 kJ/mol

COC(=O)CNS(=O)(=O)CO + [H][H] (hydrogen) -> COC(C)=O (methyl acetate) + NS(=O)(=O)CO
Broken: C-N in COC(=O)CNS(=O)(=O)CO 366.2, H-H in [H][H] (hydrogen) 435.4
Formed: C-H in COC(C)=O (methyl acetate) 412.1, N-H in NS(=O)(=O)CO 449.2
ΔH = 801.6 - 861.3 = -59.7 kJ/mol